**Isomers, computed (isolated molecules, 298.15 K, ±0.9 kJ/mol)**

C5H7ClO2

isomer: enthalpy above the lowest of these (kJ/mol)
O=C(/C=C\CO)CCl: 4.0
O=C(/C=C/CO)CCl: 0.0

C14H22ClNOS

C=C(C(N)=O)[C@]1(Cl)CCC[C@H]2SCCCCC[C@@H]21: 13.9
C=C(C(N)=O)[C@]1(Cl)CCC[C@H]2SCCCCC[C@H]21: 7.8
C=C(C(N)=O)[C@]1(Cl)CCC[C@@H]2SCCCCC[C@@H]21: 7.8
C=C(C(N)=O)[C@]1(Cl)CCC[C@@H]2SCCCCC[C@H]21: 0.0

C9H15F3O

COC[C@@H]1CC[C@H](C(F)(F)F)CC1: 6.5
COC[C@@H]1CC[C@@H](C(F)(F)F)CC1: 0.0

C12H16

C=C/C=C/C=C\C=C/C1CCC1: 12.2
C=C/C=C/C=C\C=C\C1CCC1: 6.0
C=C/C=C/C=C/C=C\C1CCC1: 5.3
C=C/C=C/C=C/C=C/C1CCC1: 0.0